**Calculated acidities of O=C1CC(c2ccccc2)CCN1F (gas phase, 298.15 K, ±0.6 kcal/mol)**

| ion formed | atom | deprotonation enthalpy (kcal/mol) |
| --- | --- | --- |
| O=C1[CH-]C(c2ccccc2)CCN1F | C | 360.1 |